**Enthalpies of isomers (calculated, isolated molecules, 298.15 K, from a machine-learned potential, ±0.3 kcal/mol)**

**C11H10O2**

| isomer | ΔH relative to the lowest isomer listed (kcal/mol) |
| --- | --- |
| C#CC[C@@H](C=O)/C=C\c1ccco1 | 0.7 |
| C#CC[C@@H](C=O)/C=C/c1ccco1 | 0.0 |

**C10H9ClF2O**

| isomer | ΔH relative to the lowest isomer listed (kcal/mol) |
| --- | --- |
| O[C@@H](/C=C\C(F)F)c1ccc(Cl)cc1 | 2.3 |
| O[C@@H](/C=C/C(F)F)c1ccc(Cl)cc1 | 0.0 |

**C18H24F2OS**

| isomer | ΔH relative to the lowest isomer listed (kcal/mol) |
| --- | --- |
| Cc1ccccc1[C@@H](S[C@@]12CCCC[C@@H]1CCOC2)C(F)F | 7.7 |
| Cc1ccccc1[C@@H](S[C@]12CCCC[C@@H]1CCOC2)C(F)F | 6.0 |
| Cc1ccccc1[C@@H](S[C@]12CCCC[C@H]1CCOC2)C(F)F | 2.6 |
| Cc1ccccc1[C@@H](S[C@@]12CCCC[C@H]1CCOC2)C(F)F | 0.0 |

**C5H4ClN**

| isomer | ΔH relative to the lowest isomer listed (kcal/mol) |
| --- | --- |
| N#C/C=C/C=C/Cl | 0.8 |
| N#C/C=C/C=C\Cl | 0.6 |
| N#C/C=C\C=C\Cl | 0.5 |
| N#C/C=C\C=C/Cl | 0.0 |

**C9H14BN5O6S**

| isomer | ΔH relative to the lowest isomer listed (kcal/mol) |
| --- | --- |
| N[C@@](/C=N/O)(B(O)O)[C@]12CCS[C@H]1O[C@H]2COc1nnon1 | 1.5 |
| N[C@@](/C=N/O)(B(O)O)[C@@]12CCS[C@@H]1O[C@H]2COc1nnon1 | 0.0 |

**C12H17N5O4S**

| isomer | ΔH relative to the lowest isomer listed (kcal/mol) |
| --- | --- |
| O=C(Cn1cnnn1)OCN1CC[C@H]2[C@@H](C(=O)O)S[C@@H]2CC1 | 1.7 |
| O=C(Cn1cnnn1)OCN1CC[C@@H]2[C@@H](C(=O)O)S[C@@H]2CC1 | 0.8 |
| O=C(Cn1cnnn1)OCN1CC[C@@H]2[C@H](CC1)S[C@@H]2C(=O)O | 0.5 |
| O=C(Cn1cnnn1)OCN1CC[C@@H]2[C@@H](CC1)S[C@H]2C(=O)O | 0.0 |